## Enthalpies of isomers, calculated (isolated molecules, 298.15 K, ±0.2 kcal/mol)

### C7H9NO4

{"isomer": "O=C(O)C[C@H]1C[C@H]1/C=C/[N+](=O)[O-]", "relative_enthalpy_kcal_per_mol": 0.0}
{"isomer": "O=C(O)C[C@H]1C[C@@H]1/C=C/[N+](=O)[O-]", "relative_enthalpy_kcal_per_mol": 0.5}
{"isomer": "O=C(O)C[C@H]1C[C@@H]1/C=C\\[N+](=O)[O-]", "relative_enthalpy_kcal_per_mol": 1.0}
{"isomer": "O=C(O)C[C@H]1C[C@H]1/C=C\\[N+](=O)[O-]", "relative_enthalpy_kcal_per_mol": 2.9}

### C11H14O

{"isomer": "C#CC(=O)/C(=C\\C=C)C(C)(C)C", "relative_enthalpy_kcal_per_mol": 0.0}
{"isomer": "C#CC(=O)/C(=C/C=C)C(C)(C)C", "relative_enthalpy_kcal_per_mol": 1.1}